## Calculated geometry and vibrations of C#C[C@H]1[C@H]([Si](C)(C)C)[C@@H](Nc2cnoc2)CCC[C@H]1P(C)C, C17H29N2OPSi (gas phase, Å, at the energy minimum)

Vibrational wavenumbers, cm⁻¹: 23, 32, 39, 47, 50, 61, 82, 104, 122, 129, 142, 160, 170, 173, 182, 187, 198, 214, 215, 218, 222, 236, 242, 246, 258, 282, 286, 313, 337, 354, 370, 378, 400, 446, 470, 520, 564, 591, 603, 622, 634, 640, 647, 664, 680, 683, 697, 701, 721, 728, 753, 758, 767, 771, 794, 824, 827, 855, 860, 868, 872, 874, 888, 898, 915, 919, 928, 937, 950, 968, 994, 1031, 1053, 1076, 1094, 1116, 1126, 1130, 1150, 1169, 1191, 1215, 1229, 1258, 1276, 1282, 1289, 1291, 1298, 1306, 1316, 1317, 1326, 1337, 1351, 1367, 1379, 1392, 1398, 1400, 1410, 1453, 1457, 1460, 1464, 1468, 1470, 1473, 1477, 1479, 1481, 1483, 1489, 1492, 1500, 1520, 1676, 2158, 2979, 2996, 2997, 3001, 3016, 3025, 3026, 3026, 3028, 3032, 3032, 3041, 3063, 3078, 3087, 3097, 3103, 3105, 3108, 3109, 3113, 3117, 3120, 3122, 3132, 3244, 3279, 3458, 3558
Zero-point energy: 1130.3 kJ/mol
Entropy at 298.15 K (vibrations below 60 cm^-1 counted as 60): 720.2 J/(mol K)
Rotational constants (GHz): 0.363, 0.152, 0.134

51
C17H29N2OPSi
C 2.3322 2.3625 1.8398
C 1.4734 1.5513 1.5918
C 0.3973 0.5971 1.2999
C -0.4412 1.0393 0.0654
Si -2.2817 0.6493 0.3741
C -2.4843 -1.1157 0.9694
C -2.8695 1.8120 1.7162
C -3.3383 0.8705 -1.1475
C 0.0597 0.5569 -1.3072
N -0.5243 1.4615 -2.2947
C -0.5548 1.0399 -3.6173
C -0.9343 1.8228 -4.7459
N -0.9486 1.1247 -5.8502
O -0.5838 -0.1577 -5.4931
C -0.3433 -0.1891 -4.1605
C 1.5815 0.4377 -1.4737
C 2.1625 -0.8848 -0.9848
C 2.2424 -1.0433 0.5288
C 0.9112 -0.8695 1.2551
P 0.8538 -1.5718 2.9843
C 1.1262 -3.3539 2.6359
C 2.5069 -1.1342 3.6539
H 3.0900 3.0733 2.0589
H -0.2710 0.6558 2.1668
H -0.3834 2.1350 0.0418
H -3.5439 -1.3115 1.1464
H -2.1417 -1.8405 0.2280
H -1.9536 -1.3039 1.9045
H -2.2976 1.6985 2.6383
H -3.9169 1.6213 1.9554
H -2.7858 2.8523 1.3973
H -3.0107 0.2276 -1.9653
H -3.3133 1.8971 -1.5107
H -4.3732 0.6142 -0.9099
H -0.3712 -0.4301 -1.5218
H -0.1868 2.4077 -2.1916
H -1.1993 2.8669 -4.7792
H -0.0388 -1.1385 -3.7601
H 1.7933 0.5250 -2.5416
H 2.0721 1.2798 -0.9795
H 1.5628 -1.7029 -1.3997
H 3.1671 -1.0036 -1.3960
H 2.6428 -2.0363 0.7422
H 2.9605 -0.3253 0.9289
H 0.1469 -1.4543 0.7323
H 2.0422 -3.5516 2.0781
H 1.1795 -3.8859 3.5855
H 0.2763 -3.7498 2.0802
H 2.5982 -1.5755 4.6461
H 2.5875 -0.0529 3.7536
H 3.3247 -1.4975 3.0312